Computed positions (Å) and forces (eV/Å, ±0.009), distorted molecules. Atoms in the order of the SMILES, hydrogens last

NC(=O)CBc1ccco1:

Energy above the relaxed shape: 10.39 eV

18
positions, forces
N 1.26 0.79 -1.89 14.09 1.10 -0.83
C 2.14 -0.41 -1.36 3.87 12.31 -2.01
O 3.33 -0.10 -1.10 -2.64 -2.09 -1.17
C 1.25 -1.21 -0.84 -0.94 -11.23 6.95
B 0.63 -1.18 0.70 6.80 0.18 0.32
C -0.42 -0.35 1.00 -6.39 3.52 -4.25
C -1.14 0.36 1.83 -2.87 0.13 9.86
C -2.50 1.00 1.61 19.14 -11.02 -19.45
C -2.51 0.60 0.14 3.63 1.08 2.71
O -1.23 0.01 -0.29 -3.47 0.68 1.65
H 1.96 1.71 -1.99 -3.50 -3.28 0.27
H 0.39 0.66 -1.82 -8.20 -0.12 0.55
H 2.14 -2.19 -0.53 -2.45 1.80 -0.83
H 0.54 -1.76 -1.37 -1.12 -0.14 -1.83
H 1.38 -1.22 1.73 -0.68 -0.96 -1.37
H -0.93 0.09 3.08 -0.18 1.21 -3.59
H -3.08 1.27 2.11 -14.79 7.20 12.98
H -3.06 0.99 -0.71 -0.31 -0.37 0.03

Bond to hydrogen, length, relaxed length, force on H away from its neighbour:
N1–H11 1.16 1.00 -4.74
N1–H12 0.88 1.01 8.15
C4–H13 1.36 1.09 -3.09
C4–H14 1.04 1.09 1.77
B5–H15 1.27 1.19 -1.48
C7–H16 1.30 1.08 -3.74
C8–H17 0.81 1.08 20.95
C9–H18 1.08 1.07 0.00

C#C/N=C/C=C/COC:

Energy above the relaxed shape: 2.65 eV

18
positions, forces
C -4.01 0.73 3.48 0.21 -0.06 -0.16
C -3.07 0.36 2.82 0.71 -0.25 -0.52
N -2.02 -0.15 2.15 -4.75 -5.56 8.99
C -1.41 0.22 1.25 -2.17 11.83 -6.78
C -0.41 0.01 0.41 4.32 -3.55 -1.65
C 0.09 0.70 -0.62 -0.51 0.29 0.29
C 1.24 0.27 -1.46 0.02 -0.20 0.12
O 1.73 -0.97 -1.01 0.01 0.04 -0.03
C 2.83 -1.40 -1.79 0.02 0.01 -0.04
H -4.83 1.07 4.06 -0.01 0.02 -0.01
H -1.97 1.47 0.87 1.31 -2.18 0.32
H 0.01 -0.94 0.71 1.01 -0.45 -0.68
H -0.36 1.65 -0.90 -0.09 0.02 0.08
H 0.93 0.20 -2.51 -0.03 0.03 0.04
H 2.03 1.03 -1.41 -0.04 0.02 0.02
H 3.15 -2.36 -1.39 0.00 0.00 0.00
H 3.65 -0.68 -1.73 0.00 -0.01 0.00
H 2.54 -1.52 -2.84 0.01 0.00 0.01

Bond to hydrogen, length, relaxed length, force on H away from its neighbour:
C1–H10 1.06 1.06 0.01
C4–H11 1.42 1.09 -2.52
C5–H12 1.08 1.08 0.60
C6–H13 1.09 1.09 0.03
C7–H14 1.10 1.10 -0.03
C7–H15 1.10 1.10 -0.01
C9–H16 1.09 1.09 0.00
C9–H17 1.09 1.09 -0.01
C9–H18 1.10 1.10 -0.01

C=C[C@@H](OC(=O)CN(C)C)Oc1ccccc1:

Energy above the relaxed shape: 11.47 eV

34
positions, forces
C 2.96 -1.93 1.60 1.79 -1.67 3.73
C 2.01 -1.00 2.05 5.39 -3.66 -5.01
C 1.58 -0.21 0.78 0.24 1.80 6.92
O 0.20 -0.31 0.98 -1.28 -2.58 -6.07
C -0.28 -1.08 -0.16 -0.93 1.29 5.20
O 0.30 -1.55 -1.05 2.37 -0.62 -2.28
C -1.67 -1.18 0.15 -4.63 -1.01 1.61
N -2.41 -1.85 -0.91 0.76 -3.96 1.13
C -3.78 -1.76 -0.68 -3.66 3.28 -5.90
C -2.23 -3.37 -0.63 6.40 4.85 -1.03
O 1.69 1.04 1.45 2.37 4.50 -5.34
C 1.67 2.19 0.20 0.97 -1.55 7.61
C 1.72 3.44 0.73 -0.25 2.56 3.93
C 1.13 4.49 0.03 2.84 -5.13 0.77
C 1.09 4.29 -1.27 -6.22 4.29 -5.94
C 0.76 3.08 -1.75 2.63 -1.02 0.88
C 1.25 2.07 -1.02 -2.75 -8.73 -3.25
H 3.72 -2.64 2.31 -2.45 2.10 -1.16
H 3.36 -2.22 0.62 -1.29 0.86 -0.12
H 2.03 -0.67 3.07 -0.84 0.26 0.08
H 2.14 -0.25 -0.20 -1.28 -0.60 1.16
H -2.01 -1.73 1.23 1.57 1.74 -2.42
H -2.01 -0.13 0.17 -0.19 -0.35 0.34
H -4.31 -2.37 -1.83 1.10 1.62 3.86
H -4.15 -2.17 0.24 -0.53 -0.12 0.52
H -4.05 -0.58 -0.92 -0.04 -2.84 1.16
H -1.12 -3.42 -0.92 -1.14 -0.70 1.49
H -2.53 -3.76 0.27 -0.26 0.01 2.88
H -2.58 -4.01 -1.27 -2.88 -2.61 -4.39
H 2.08 3.77 1.78 -0.56 -1.52 -1.63
H 1.46 5.36 0.24 1.17 6.66 2.61
H 0.53 5.12 -1.93 1.96 -1.15 1.36
H 0.45 2.75 -2.64 -1.46 -0.04 -3.72
H 0.95 0.80 -1.42 1.09 4.06 1.02

Bond to hydrogen, length, relaxed length, force on H away from its neighbour:
C1–H18 1.26 1.08 -3.32
C1–H19 1.10 1.08 -0.59
C2–H20 1.07 1.08 0.14
C3–H21 1.13 1.09 -1.62
C7–H22 1.26 1.11 -3.26
C7–H23 1.10 1.09 -0.27
C9–H24 1.41 1.10 -4.28
C9–H25 1.07 1.11 0.67
C9–H26 1.23 1.10 -2.93
C10–H27 1.15 1.09 -1.45
C10–H28 1.03 1.10 2.60
C10–H29 0.97 1.08 5.66
C13–H30 1.16 1.08 -2.09
C14–H31 0.95 1.09 7.05
C15–H32 1.20 1.08 -2.46
C16–H33 1.00 1.07 3.78
C17–H34 1.36 1.09 -4.32

C#CCc1cccc(/C=C\CC)c1:

Energy above the relaxed shape: 0.64 eV

27
positions, forces
C -3.19 1.25 -0.28 -0.03 0.03 0.06
C -2.59 0.70 -1.17 0.04 -0.03 -0.06
C -1.85 0.02 -2.23 -0.01 0.01 0.00
C -0.45 -0.40 -1.85 0.06 0.03 -0.02
C 0.44 -0.78 -2.85 0.00 -0.01 0.01
C 1.72 -1.22 -2.53 0.03 0.02 -0.05
C 2.12 -1.27 -1.20 -0.11 0.08 -0.19
C 1.25 -0.87 -0.18 1.14 -0.96 0.94
C 1.80 -1.02 1.25 -6.62 8.22 -1.23
C 1.43 -0.06 2.21 1.43 -2.48 -1.08
C 0.60 1.18 2.14 0.05 -0.15 -0.30
C -0.75 1.01 2.85 -0.01 -0.02 0.04
C -0.04 -0.46 -0.52 0.08 -0.01 0.36
H -3.72 1.74 0.49 0.00 0.00 0.00
H -2.42 -0.86 -2.54 0.01 0.01 0.00
H -1.80 0.68 -3.10 0.00 -0.01 0.02
H 0.13 -0.74 -3.89 0.00 0.00 0.00
H 2.40 -1.52 -3.31 0.00 0.00 -0.01
H 3.12 -1.61 -0.95 0.00 -0.02 -0.01
H 2.40 -1.74 1.45 4.00 -4.79 1.39
H 1.87 -0.28 3.18 -0.05 0.18 0.19
H 1.15 1.99 2.62 0.02 -0.07 0.00
H 0.44 1.47 1.10 -0.01 0.02 -0.01
H -1.34 0.23 2.38 0.00 0.00 0.00
H -1.32 1.94 2.83 0.03 -0.01 -0.01
H -0.60 0.73 3.89 0.00 0.00 -0.02
H -0.74 -0.19 0.25 -0.02 -0.02 -0.01

Bond to hydrogen, length, relaxed length, force on H away from its neighbour:
C1–H14 1.06 1.06 0.00
C3–H15 1.09 1.09 -0.01
C3–H16 1.09 1.09 -0.02
C5–H17 1.09 1.09 0.00
C6–H18 1.08 1.08 0.01
C7–H19 1.09 1.09 0.00
C9–H20 0.96 1.09 6.39
C10–H21 1.09 1.09 0.11
C11–H22 1.09 1.09 -0.04
C11–H23 1.09 1.09 0.02
C12–H24 1.09 1.09 0.00
C12–H25 1.09 1.09 -0.02
C12–H26 1.09 1.09 -0.02
C13–H27 1.08 1.08 0.00

O=CN(CO)CCl:

Energy above the relaxed shape: 2.08 eV

13
positions, forces
O 0.20 1.79 1.39 1.28 1.48 0.61
C -0.61 1.17 0.79 -2.43 -4.06 -1.46
N -0.26 -0.13 0.12 0.05 7.23 1.85
C 1.15 -0.08 0.08 2.08 -9.32 -1.87
O 1.98 0.69 -0.70 -1.21 -0.18 -0.33
C -1.21 -0.78 -0.64 1.75 -0.60 -1.61
Cl -1.56 -2.24 0.20 -0.84 -2.19 0.53
H -1.71 1.35 0.77 0.50 0.20 -0.05
H 1.34 -1.28 -0.45 -0.24 3.03 1.33
H 1.51 -0.34 1.08 0.26 1.03 0.08
H 1.90 1.51 -0.27 0.44 2.19 0.47
H -0.84 -1.04 -1.66 -0.38 0.24 0.73
H -2.10 -0.23 -0.68 -1.25 0.94 -0.27

Bond to hydrogen, length, relaxed length, force on H away from its neighbour:
C2–H8 1.11 1.10 -0.46
C4–H9 1.33 1.09 -3.31
C4–H10 1.09 1.09 -0.09
O5–H11 0.93 0.95 2.11
C6–H12 1.12 1.08 -0.85
C6–H13 1.05 1.09 1.57

CN(/C=C/[N+](=O)[O-])CCC#N:

Energy above the relaxed shape: 4.40 eV

20
positions, forces
C 1.10 1.44 -0.36 -0.33 -5.20 1.57
N 0.06 0.45 0.48 1.81 3.87 -1.93
C 0.40 -0.80 0.66 3.92 -0.73 -0.88
C 1.58 -1.42 0.40 2.17 0.77 -2.55
N 1.78 -2.88 0.87 19.49 13.21 -16.36
O 1.05 -3.31 1.44 -16.72 -11.99 14.13
O 2.96 -3.32 0.38 -3.28 0.16 1.82
C -1.30 0.84 0.75 2.34 2.13 -4.92
C -2.20 0.53 -0.43 0.47 1.06 -2.35
C -1.85 1.18 -1.76 1.75 2.98 -1.67
N -1.48 1.85 -2.68 -1.40 -2.54 3.03
H 2.09 1.25 0.14 -1.06 0.68 -0.28
H 1.17 0.98 -1.35 -0.14 0.34 0.17
H 0.75 2.41 -0.40 -0.70 1.78 0.27
H -0.25 -1.30 1.20 -2.89 -2.42 2.27
H 2.39 -0.98 -0.38 -1.92 -1.48 2.32
H -1.20 1.91 0.76 -0.73 0.52 1.09
H -1.69 0.34 1.53 -1.20 -1.33 3.40
H -3.19 0.83 -0.26 -1.41 0.17 0.48
H -2.17 -0.46 -0.75 -0.16 -1.99 0.42

Bond to hydrogen, length, relaxed length, force on H away from its neighbour:
C1–H12 1.13 1.09 -1.17
C1–H13 1.09 1.09 -0.31
C1–H14 1.03 1.09 1.90
C3–H15 0.98 1.08 4.39
C4–H16 1.21 1.08 -3.33
C8–H17 1.07 1.09 0.46
C8–H18 1.01 1.09 3.77
C9–H19 1.05 1.09 1.46
C9–H20 1.04 1.09 1.76